**Dissociation curves (computed, gas phase, molecules kept rigid in the shapes that they have in contact, zero with the same shapes far apart, ±0.4 kJ/mol)**

COC[C@@H](O)S and Clc1ccccc1 (chlorobenzene), C···Cl

distance (Å)  energy (kJ/mol)
3.29          -12
3.49          -20
3.69          -21
3.89          -20
4.09          -18
4.39          -14
4.69          -11
5.19          -7
5.69          -5
6.69          -2
7.69          -1
9.69          0

[SiH3]CC1CC1 and NC=O (formamide), Si···O

distance (Å)  energy (kJ/mol)
2.93          -13
3.13          -18
3.33          -20
3.53          -19
3.73          -17
4.03          -14
4.33          -11
4.83          -7
5.33          -5
6.33          -2
7.33          -1
9.33          0

OCC(=S)Cl and CN(C)C (trimethylamine), H···N

distance (Å)  energy (kJ/mol)
1.40          -14
1.60          -42
1.80          -48
2.00          -45
2.20          -39
2.50          -29
2.80          -21
3.30          -12
3.80          -7
4.80          -3
5.80          -2
7.80          -1

C=C/C=N/F and C1CCOC1 (tetrahydrofuran), H···O

distance (Å)  energy (kJ/mol)
1.71          -10
1.91          -22
2.11          -24
2.31          -23
2.51          -20
2.81          -16
3.11          -12
3.61          -7
4.11          -5
5.11          -2
6.11          -1
8.11          -1

ClCC/C=C/Br and O (water), Cl···H

distance (Å)  energy (kJ/mol)
2.15          -10
2.35          -19
2.55          -20
2.75          -19
2.95          -17
3.25          -14
3.55          -11
4.05          -7
4.55          -5
5.55          -2
6.55          -1
8.55          0

C (methane) and CF (fluoromethane), C···C

distance (Å)  energy (kJ/mol)
3.37          -1
3.57          -3
3.77          -4
3.97          -3
4.17          -3
4.47          -2
4.77          -1
5.27          -1
5.77          0
6.77          0
7.77          0
9.77          0